# Calculated electron affinities of radicals (isolated molecules, 298.15 K, ±0.5 kcal/mol)

radical                        anion                           electron affinity (kcal/mol)
C=CC[CH]C(=O)N(C)Cc1ccc(F)cc1  C=CC[CH-]C(=O)N(C)Cc1ccc(F)cc1  43.6
C=CCCN(C)C(=O)[CH]SC           C=CCCN(C)C(=O)[CH-]SC           39.1
[CH2]C(=O)N(C)CCC=C            C=CCCN(C)C([CH2-])=O            38.0
C=CCN(C)C(=O)[CH]C             C=CCN(C)C(=O)[CH-]C             33.5